# Computed geometry and vibrations (gas phase, Å, at the energy minimum)

## CN(C)/C(=N/[C@H]1C[C@H]2C[C@H]21)c1cccc(Cc2ccccc2)c1, C21H24N2

47
C21H24N2
H -1.7993 -0.3387 -0.7664
C -2.3216 2.9654 -1.5587
H 4.6097 -1.1483 -0.3639
C -2.4841 1.4957 -1.7881
C -0.7380 -3.0928 -0.0456
H 3.1781 -3.1338 -0.0282
H -2.8133 3.6070 -2.2755
H -2.2764 3.3480 -0.5471
H 3.0777 2.7224 3.2305
H -0.0957 -0.5884 1.0169
H -0.7203 2.4253 -3.0579
C -0.7136 -3.0171 -1.4402
H 0.2102 0.6710 -1.4001
N 1.8385 2.6169 1.5624
C 1.4475 -2.0006 0.5321
H -2.2287 0.9781 0.3563
C -1.8359 0.7407 -0.6340
C 1.1543 1.7736 0.6972
C -1.9674 -3.0374 0.6052
C 1.3010 3.9578 1.6889
C 2.3050 2.0710 2.8263
H 1.1464 4.3842 0.7034
H 0.2377 -3.0461 -1.9570
H 1.0932 -4.0999 0.4261
N 0.1411 2.2185 0.0511
C -3.1517 -2.9110 -0.1174
H 0.3382 3.9635 2.2107
H 1.4933 2.0024 3.5606
H 3.6866 1.1253 0.0042
H 2.0152 4.5594 2.2483
C -1.8917 -2.8938 -2.1646
H -3.2094 1.0963 -2.4799
C 0.5524 -3.2016 0.7299
H -4.0334 -2.7362 -2.0663
C 1.7370 0.4086 0.5383
C -3.1166 -2.8388 -1.5036
H 0.3211 -3.3154 1.7909
H 2.7272 1.0815 2.6833
C -0.4697 1.4163 -0.9816
C 0.9408 -0.7154 0.7286
C 3.5823 -1.0238 -0.0515
H -1.9995 -3.0908 1.6861
C -1.1589 2.1949 -2.0985
H -4.0972 -2.8642 0.4045
H -1.8558 -2.8360 -3.2436
C 2.7742 -2.1432 0.1371
C 3.0695 0.2495 0.1508

Harmonic vibrations (cm^-1): 14, 31, 42, 49, 60, 69, 84, 97, 110, 142, 175, 188, 202, 221, 230, 272, 281, 304, 328, 354, 363, 370, 409, 441, 456, 467, 475, 510, 560, 569, 628, 634, 650, 697, 705, 714, 734, 736, 770, 782, 799, 818, 835, 853, 860, 875, 910, 925, 932, 940, 949, 961, 965, 984, 988, 996, 1005, 1016, 1019, 1021, 1034, 1050, 1056, 1074, 1080, 1082, 1097, 1109, 1119, 1126, 1133, 1157, 1172, 1176, 1182, 1193, 1198, 1201, 1213, 1228, 1240, 1264, 1268, 1291, 1300, 1310, 1334, 1342, 1349, 1365, 1368, 1378, 1413, 1444, 1462, 1476, 1480, 1482, 1487, 1492, 1498, 1499, 1509, 1517, 1532, 1533, 1627, 1633, 1651, 1655, 1663, 2985, 3004, 3036, 3038, 3046, 3080, 3090, 3094, 3123, 3125, 3154, 3158, 3168, 3170, 3172, 3173, 3186, 3187, 3188, 3195, 3201, 3202, 3207, 3220
Zero-point energy: 252.1 kcal/mol
Entropy at 298.15 K (vibrations below 60 cm^-1 counted as 60): 627.9 J/(mol K)
Rotational constants (GHz): 0.333, 0.223, 0.156

## CN(C)/C(=N/[C@H]1C[C@@H]2C[C@@H]21)c1cccc(Cc2ccccc2)c1, C21H24N2

47
C21H24N2
C -1.2576 0.1697 1.7444
H -0.7978 -0.0300 -0.9348
C 0.3315 -2.2798 0.0098
H -3.2493 3.9028 0.2439
C 2.1604 -1.5595 -1.5491
H -2.5844 2.7007 -1.8070
C -0.1657 -4.5432 0.6489
H 0.5743 1.6858 2.9318
H -1.3300 1.1236 1.2180
H -0.9650 1.7140 -3.1680
C 1.9741 0.4968 -2.7951
H -1.2063 -3.9680 -1.7784
H 2.7160 -2.4412 -1.2605
C -2.2048 3.6942 0.0588
C 0.4706 3.1345 -0.4242
C 0.1004 3.8141 0.7284
H 0.8565 4.1216 1.4376
H -1.2403 -4.4257 0.8225
H 3.6821 -0.8032 -2.8543
H 1.5133 2.9028 -0.6028
H 0.0338 -5.5569 0.3054
H 0.2557 -4.9535 -1.9529
C 2.6962 -0.6417 -2.4411
C -1.1041 0.2402 3.2597
H -1.8962 0.1352 3.9847
H 0.5363 2.6178 -3.2313
C 0.1778 -0.2061 -1.3715
H 0.3432 -4.3632 1.5902
C 0.1057 -0.5899 1.6501
C -1.2415 4.0948 0.9751
C -0.4905 2.7290 -1.3535
C 0.8926 -1.3406 -1.0045
C 0.2177 -0.5148 3.1727
C -1.8286 3.0150 -1.0983
H 0.2814 -3.2513 -2.4209
C 0.1870 0.9213 3.5963
H 0.5986 -1.3043 3.8019
C -0.0735 1.9745 -2.5939
H -1.5302 4.6154 1.8769
N 0.3245 -3.6198 -0.3559
H -2.0615 -0.4942 1.4318
C -0.1124 -3.9606 -1.6999
C 0.7086 0.7258 -2.2639
H 0.8974 -0.0489 1.1236
H 0.3617 1.0973 4.6480
H 2.4028 1.2154 -3.4820
N -0.0604 -1.9459 1.1836

Harmonic vibrations (cm^-1): 20, 40, 46, 51, 62, 68, 84, 96, 111, 140, 175, 193, 207, 229, 234, 266, 282, 303, 320, 354, 362, 371, 409, 439, 450, 466, 471, 497, 560, 570, 628, 632, 646, 703, 712, 714, 729, 735, 766, 780, 800, 825, 834, 860, 870, 880, 909, 925, 929, 939, 942, 954, 963, 985, 988, 997, 1000, 1005, 1017, 1019, 1048, 1050, 1060, 1075, 1079, 1081, 1097, 1108, 1118, 1126, 1142, 1171, 1172, 1176, 1182, 1194, 1199, 1202, 1222, 1226, 1240, 1258, 1264, 1291, 1298, 1303, 1333, 1342, 1348, 1350, 1367, 1380, 1413, 1444, 1462, 1476, 1479, 1481, 1487, 1492, 1496, 1499, 1509, 1518, 1532, 1533, 1627, 1632, 1651, 1655, 1665, 2985, 3007, 3019, 3035, 3048, 3078, 3088, 3094, 3106, 3116, 3153, 3155, 3168, 3170, 3171, 3174, 3185, 3186, 3193, 3195, 3201, 3203, 3206, 3215
Zero-point energy: 252.0 kcal/mol
Entropy at 298.15 K (vibrations below 60 cm^-1 counted as 60): 627.4 J/(mol K)
Rotational constants (GHz): 0.347, 0.221, 0.159

## CN(C)/C(=N/Cc1nnno1)C1CCCC1, C10H17N5O

33
C10H17N5O
C -1.9870 1.1851 1.2979
H 1.2442 1.3933 -1.5949
H 0.4781 -1.9658 -3.2448
H -0.4263 1.9110 -1.7598
H 2.9873 1.1973 0.1904
C 0.7501 -1.1447 -2.5844
H 0.6446 0.6440 -3.8606
H -0.6117 -2.0267 -1.1302
N -3.7841 -1.9102 1.3169
C 0.1382 0.1910 -3.0100
H 1.8854 1.5816 2.6881
H 1.0059 -1.8140 -0.5041
H -1.2805 0.0167 -0.6601
H -2.1677 1.5214 0.2758
O -3.0500 -0.4714 2.7354
C -2.7689 -0.0679 1.5062
H -0.9101 0.0487 -3.2811
C 0.1987 0.4223 0.7697
H 3.4103 -0.4321 0.7344
C -0.1951 0.0389 -0.6420
N -3.1901 -0.8952 0.5972
H -2.3758 1.9449 1.9734
H 1.0168 0.1541 3.2413
C 2.6114 0.1750 0.3122
N -0.5910 0.9696 1.6340
N -3.7269 -1.7087 2.5464
N 1.4705 0.1267 1.2055
H 2.3697 -0.2206 -0.6655
H 2.7434 0.0290 2.8299
C 1.7963 0.4978 2.5709
C 0.2244 1.0365 -1.7408
C 0.2509 -1.3621 -1.1437
H 1.8393 -1.0655 -2.6035

Harmonic vibrations (cm^-1): 24, 36, 50, 74, 100, 106, 150, 178, 209, 219, 229, 266, 282, 316, 336, 352, 370, 441, 519, 552, 606, 614, 682, 693, 694, 704, 743, 822, 834, 873, 902, 915, 944, 967, 975, 986, 1008, 1039, 1048, 1060, 1079, 1083, 1090, 1105, 1126, 1155, 1174, 1195, 1228, 1245, 1250, 1263, 1303, 1311, 1336, 1340, 1346, 1349, 1354, 1384, 1404, 1432, 1434, 1448, 1480, 1491, 1492, 1499, 1503, 1512, 1517, 1522, 1529, 1544, 1580, 1642, 2994, 3017, 3038, 3045, 3050, 3057, 3070, 3094, 3096, 3103, 3103, 3106, 3110, 3115, 3130, 3165, 3196
Zero-point energy: 176.1 kcal/mol
Entropy at 298.15 K (vibrations below 60 cm^-1 counted as 60): 521.8 J/(mol K)
Rotational constants (GHz): 0.750, 0.378, 0.297